Calculated enthalpies of homolysis (gas phase, 298.15 K, ±2 kJ/mol)

**OCCc1cccc(CO)c1**

| bond | radicals formed | enthalpy of homolysis (kJ/mol) |
| --- | --- | --- |
| C-O | hydroxyl radical ([OH]) + [CH2]Cc1cccc(CO)c1 | 400 |
| C-C | [CH2]O + [CH2]c1cccc(CO)c1 | 317 |
| C-C | [CH2]CO + OCc1c[c]ccc1 | 435 |
| C-C | OCCc1c[c]ccc1 + [CH2]O | 414 |
| C-O | [CH2]c1cccc(CCO)c1 + hydroxyl radical ([OH]) | 340 |
| O-H | [O]CCc1cccc(CO)c1 + hydrogen atom ([H]) | 443 |
| C-H | O[CH]Cc1cccc(CO)c1 + hydrogen atom ([H]) | 399 |
| C-H | OC[CH]c1cccc(CO)c1 + hydrogen atom ([H]) | 376 |
| C-H | OCCc1[c]ccc(CO)c1 + hydrogen atom ([H]) | 473 |
| C-H | OCCc1c[c]cc(CO)c1 + hydrogen atom ([H]) | 471 |
| C-H | OCCc1cc[c]c(CO)c1 + hydrogen atom ([H]) | 473 |
| C-H | O[CH]c1cccc(CCO)c1 + hydrogen atom ([H]) | 347 |
| O-H | [O]Cc1cccc(CCO)c1 + hydrogen atom ([H]) | 439 |
| C-H | OCCc1[c]c(CO)ccc1 + hydrogen atom ([H]) | 474 |

**CCOCC(C)c1cc[nH]n1**

| bond | radicals formed | enthalpy of homolysis (kJ/mol) |
| --- | --- | --- |
| C-C | methyl radical ([CH3]) + [CH2]OCC(C)c1cc[nH]n1 | 365 |
| C-O | ethyl radical ([CH2]C) + CC(C[O])c1cc[nH]n1 | 357 |
| C-O | CC[O] + [CH2]C(C)c1cc[nH]n1 | 363 |
| C-C | [CH2]OCC + C[CH]c1cc[nH]n1 | 319 |
| C-C | CCOC[CH]c1cc[nH]n1 + methyl radical ([CH3]) | 335 |
| C-C | C[CH]COCC + [c]1cc[nH]n1 | 454 |
| C-H | [CH2]COCC(C)c1cc[nH]n1 + hydrogen atom ([H]) | 429 |
| C-H | C[CH]OCC(C)c1cc[nH]n1 + hydrogen atom ([H]) | 398 |
| C-H | CCO[CH]C(C)c1cc[nH]n1 + hydrogen atom ([H]) | 400 |
| C-H | CCOC[C](C)c1cc[nH]n1 + hydrogen atom ([H]) | 373 |
| C-H | [CH2]C(COCC)c1cc[nH]n1 + hydrogen atom ([H]) | 428 |
| C-H | CCOCC(C)c1[c]c[nH]n1 + hydrogen atom ([H]) | 505 |
| C-H | CCOCC(C)c1c[c][nH]n1 + hydrogen atom ([H]) | 498 |
| N-H | CCOCC(C)C1=N[N]C=C1 + hydrogen atom ([H]) | 442 |

**CC=C=CBr**

| bond | radicals formed | enthalpy of homolysis (kJ/mol) |
| --- | --- | --- |
| C-C | methyl radical ([CH3]) + [CH]=C=CBr | 333 |
| C-Br | [CH]=C=CC + bromine atom ([Br]) | 240 |
| C-H | [CH2]C=C=CBr + hydrogen atom ([H]) | 367 |
| C-H | C[C]=C=CBr + hydrogen atom ([H]) | 361 |
| C-H | CC=C=[C]Br + hydrogen atom ([H]) | 397 |

**CC(C)(C)C(Cc1ccccc1)c1ccccc1**

| bond | radicals formed | enthalpy of homolysis (kJ/mol) |
| --- | --- | --- |
| C-C | methyl radical ([CH3]) + C[C](C)C(Cc1ccccc1)c1ccccc1 | 357 |
| C-C | tert-butyl radical (C[C](C)C) + [CH](Cc1ccccc1)c1ccccc1 | 306 |
| C-C | CC(C)(C)[CH]c1ccccc1 + benzyl radical ([CH2]c1ccccc1) | 278 |
| C-C | [CH2]C(c1ccccc1)C(C)(C)C + phenyl radical ([c]1ccccc1) | 429 |
| C-C | CC(C)(C)[CH]Cc1ccccc1 + phenyl radical ([c]1ccccc1) | 422 |
| C-H | [CH2]C(C)(C)C(Cc1ccccc1)c1ccccc1 + hydrogen atom ([H]) | 423 |
| C-H | CC(C)(C)[C](Cc1ccccc1)c1ccccc1 + hydrogen atom ([H]) | 388 |
| C-H | CC(C)(C)C([CH]c1ccccc1)c1ccccc1 + hydrogen atom ([H]) | 368 |
| C-H | CC(C)(C)C(Cc1[c]cccc1)c1ccccc1 + hydrogen atom ([H]) | 470 |
| C-H | CC(C)(C)C(Cc1c[c]ccc1)c1ccccc1 + hydrogen atom ([H]) | 470 |
| C-H | CC(C)(C)C(Cc1cc[c]cc1)c1ccccc1 + hydrogen atom ([H]) | 472 |
| C-H | CC(C)(C)C(Cc1ccccc1)c1[c]cccc1 + hydrogen atom ([H]) | 464 |
| C-H | CC(C)(C)C(Cc1ccccc1)c1c[c]ccc1 + hydrogen atom ([H]) | 470 |
| C-H | CC(C)(C)C(Cc1ccccc1)c1cc[c]cc1 + hydrogen atom ([H]) | 472 |

**COC(=O)C1CCN(C(C)(C)C)CC1**

| bond | radicals formed | enthalpy of homolysis (kJ/mol) |
| --- | --- | --- |
| C-O | methyl radical ([CH3]) + CC(C)(C)N1CCC(C([O])=O)CC1 | 364 |
| C-O | methoxy radical (C[O]) + CC(C)(C)N1CCC([C]=O)CC1 | 418 |
| C-C | CO[C]=O + CC(C)(C)N1CC[CH]CC1 | 389 |
| C-N | COC(=O)C1CC[N]CC1 + tert-butyl radical (C[C](C)C) | 319 |
| C-C | COC(=O)C1CCN([C](C)C)CC1 + methyl radical ([CH3]) | 338 |
| C-H | [CH2]OC(=O)C1CCN(C(C)(C)C)CC1 + hydrogen atom ([H]) | 415 |
| C-H | COC(=O)[C]1CCN(C(C)(C)C)CC1 + hydrogen atom ([H]) | 381 |
| C-H | COC(=O)C1[CH]CN(C(C)(C)C)CC1 + hydrogen atom ([H]) | 423 |
| C-H | COC(=O)C1C[CH]N(C(C)(C)C)CC1 + hydrogen atom ([H]) | 381 |
| C-H | [CH2]C(C)(C)N1CCC(C(=O)OC)CC1 + hydrogen atom ([H]) | 423 |

**CC(=O)OCOc1cccc(C#N)c1**

| bond | radicals formed | enthalpy of homolysis (kJ/mol) |
| --- | --- | --- |
| C-C | methyl radical ([CH3]) + N#Cc1cccc(OCO[C]=O)c1 | 398 |
| C-O | acetyl radical (C[C]=O) + N#Cc1cccc(OC[O])c1 | 408 |
| C-O | CC([O])=O + [CH2]Oc1cccc(C#N)c1 | 376 |
| C-O | [CH2]OC(C)=O + N#Cc1cccc([O])c1 | 300 |
| C-O | CC(=O)OC[O] + N#Cc1c[c]ccc1 | 420 |
| C-C | CC(=O)OCOc1c[c]ccc1 + [C]#N | 559 |
| C-H | [CH2]C(=O)OCOc1cccc(C#N)c1 + hydrogen atom ([H]) | 413 |
| C-H | CC(=O)O[CH]Oc1cccc(C#N)c1 + hydrogen atom ([H]) | 417 |
| C-H | CC(=O)OCOc1[c]ccc(C#N)c1 + hydrogen atom ([H]) | 476 |
| C-H | CC(=O)OCOc1c[c]cc(C#N)c1 + hydrogen atom ([H]) | 475 |
| C-H | CC(=O)OCOc1cc[c]c(C#N)c1 + hydrogen atom ([H]) | 483 |
| C-H | CC(=O)OCOc1[c]c(C#N)ccc1 + hydrogen atom ([H]) | 481 |